Geometry (calculated, isolated molecules, Å, at the energy minimum)

37
C9H13BBrClN5O6P
C 3.163 1.725 -0.621
C -0.530 -0.755 0.591
N 1.302 1.633 2.207
H -2.037 -1.786 -2.034
H 2.533 2.421 -0.076
O 2.010 -1.353 0.001
C -1.608 -0.754 -0.488
C -3.931 -0.761 -0.575
H -1.549 -1.986 1.848
C 2.193 -2.411 0.744
H 3.618 1.003 0.051
H 0.654 -0.069 3.163
C 2.478 -3.395 1.369
H -0.396 -2.767 0.998
O -2.900 -0.787 0.219
H -1.595 0.457 2.018
H 2.689 -4.254 1.952
N -5.271 -0.738 -2.193
H 2.209 2.860 -3.309
O -1.454 -1.875 -1.269
N -0.609 -1.904 1.479
H -0.715 1.407 0.807
H 0.725 1.909 -3.483
O 0.928 0.382 -1.087
Cl 0.590 3.416 -1.686
C 0.490 0.666 2.381
B 0.856 -0.622 -0.186
N -6.002 -0.688 -1.186
O 2.344 1.576 3.143
H -1.615 0.165 -1.074
H 2.843 2.374 2.953
Br 4.605 2.722 -1.452
C -0.667 0.525 1.446
O -5.126 -0.701 -0.033
P 2.261 0.860 -1.963
C 1.452 2.294 -2.771
N -3.938 -0.789 -1.882

Structure: C#COB(O[P@@](CCl)CBr)[C@@](N)(C/C=N/O)[C@@H](O)Oc1nnno1

32
C14H16F2
H 0.332 -1.465 2.938
C 2.099 -0.223 0.364
H -3.224 0.467 -0.398
F 3.978 -2.126 -2.058
H -1.137 -1.041 0.967
C 0.856 -0.855 0.302
H -0.323 0.827 -1.364
C 0.698 -1.933 -0.566
H 2.243 0.605 1.045
H 4.123 -0.160 -0.394
C 2.958 -1.714 -1.285
C -2.412 -0.601 -2.003
H -0.183 1.542 3.230
C -2.352 0.304 -1.027
H -0.260 -2.432 -0.623
C 0.055 -0.469 2.610
H -2.304 2.967 -0.481
C 1.748 -2.374 -1.367
C 3.158 -0.643 -0.430
H 0.354 0.343 4.523
C -1.475 2.591 -1.084
H -1.725 2.683 -2.140
H -3.308 -1.176 -2.186
H 0.082 1.750 0.920
C -0.733 1.047 0.740
H -1.571 1.361 1.369
C -1.151 1.151 -0.727
C -0.300 -0.360 1.151
H 1.636 -3.210 -2.042
H -1.557 -0.789 -2.641
C 0.075 0.527 3.496
F -0.378 3.407 -0.838

Structure: C=C[C@@H](CF)C[C@H](C=C)c1ccc(F)cc1

35
C10H16BBrN2O3S2
O -1.080 -2.352 -1.344
H -2.277 -2.089 3.815
H -0.811 -2.983 -2.014
C 2.217 -0.064 -1.981
C -1.858 0.679 -0.652
H -1.980 1.712 -0.973
H -1.139 2.432 1.152
H -0.554 -2.151 3.412
H 2.487 1.440 0.658
N 2.567 -0.599 -3.116
C 2.029 0.602 0.145
H -1.805 1.011 1.976
C 0.671 2.514 -0.758
S 1.180 -0.583 -4.020
H 1.949 -0.242 0.821
N 0.149 0.114 -2.932
B -0.129 -2.016 -0.431
O 1.132 -2.541 -0.390
O 2.960 0.197 -0.908
C 0.859 0.326 -1.853
Br 0.462 1.546 2.806
H -1.360 -0.581 3.630
C -0.625 0.519 0.253
C 0.658 0.996 -0.515
H 0.716 3.057 0.184
S -1.974 -1.645 1.528
C -0.487 -0.963 0.703
H 1.346 -3.170 -1.082
H -2.750 0.389 -0.098
C -0.941 1.408 1.451
H 0.292 -1.029 1.461
H -1.785 0.050 -1.534
H 1.559 2.775 -1.335
H -0.199 2.837 -1.325
C -1.478 -1.597 3.263

Structure: CS[C@@H](B(O)O)[C@@](C)(CBr)[C@@]1(C)COc2nsnc21

35
C10H16BBrN2O3S2
H -1.866 2.646 0.331
O 1.384 -1.816 -1.075
H -0.747 -1.856 0.021
C -0.606 1.002 1.938
C -0.496 -1.306 0.918
C -0.306 0.205 0.669
Br -1.860 -1.833 2.225
H 1.216 1.386 -0.290
O 3.122 -0.287 -1.309
H -0.133 0.542 2.802
H -1.836 2.576 -1.432
H -3.382 0.878 -0.835
H 3.066 -1.576 1.377
C 2.791 -0.901 2.186
C -1.231 0.736 -0.494
H -0.331 2.725 -0.536
H -0.228 2.019 1.859
S -0.142 -0.685 -3.922
H 0.408 -1.732 1.334
C -1.317 2.263 -0.527
N 0.120 0.398 -2.701
H 1.979 -1.326 2.771
H -1.679 1.037 2.127
S 2.385 0.744 1.565
O -2.740 -1.016 -1.337
H -2.988 -0.191 0.534
C 1.181 0.421 0.226
C -1.745 -0.829 -2.216
B 1.905 -0.591 -0.779
H 1.948 -2.289 -1.693
H 3.488 0.522 -0.945
N -1.506 -1.423 -3.349
C -2.675 0.142 -0.449
C -0.834 0.181 -1.831
H 3.654 -0.768 2.834

Structure: CS[C@@H](B(O)O)[C@](C)(CBr)[C@]1(C)COc2nsnc21

15
C6H5NO3
C -0.561 -1.556 -1.731
H -0.592 0.721 2.298
C 1.162 0.575 1.104
O 1.856 -0.047 -1.106
H 0.313 -1.950 -2.245
C -0.925 1.760 0.517
O 2.193 0.533 1.716
H -0.911 -0.696 -2.304
C -0.184 -1.092 -0.367
C -0.042 1.364 1.610
H 0.321 2.234 2.151
C 1.025 -0.162 -0.245
H -1.345 -2.302 -1.662
O -0.735 -1.402 0.667
N -1.574 2.021 -0.403

Structure: CC(=O)C(=O)C(=O)CC#N

42
C18H21ClN2
H 0.963 1.384 -2.507
C 0.735 -1.919 0.688
H -1.202 -1.633 -2.167
H -1.830 0.688 2.971
H -1.711 3.361 -5.196
H 0.256 0.829 4.256
C -0.908 0.366 -2.853
C -0.958 0.130 2.629
Cl 0.865 3.736 -4.068
C 1.937 -0.418 2.383
H -0.321 0.515 -0.190
C 1.719 -0.846 1.068
H 1.827 -0.978 4.413
C -0.611 -0.755 -1.896
C -0.069 -0.128 3.844
C 1.172 -0.975 3.543
C -2.121 0.423 -3.537
H -0.438 0.794 1.937
H -1.266 -2.353 0.174
C -1.499 2.524 -4.548
H 0.438 -1.037 -1.988
H -3.357 1.524 -4.903
C 0.012 1.400 -3.025
C -2.413 1.492 -4.377
H 2.414 -0.524 -0.940
H -1.970 -0.019 -0.415
C -1.424 -1.141 1.898
N 3.370 0.752 0.358
C 3.473 1.091 1.641
C -0.930 -0.353 -0.454
H 0.789 -2.742 1.401
N 2.814 0.554 2.665
H -0.650 -0.632 4.619
H -1.337 -2.001 2.569
H 1.048 -2.332 -0.273
C -0.291 2.462 -3.865
C 2.495 -0.221 0.098
H 0.876 -2.003 3.339
H -2.489 -1.046 1.676
C -0.737 -1.477 0.565
H -2.840 -0.376 -3.412
H 4.172 1.881 1.879

Structure: Clc1cccc(CC[C@@H]2CCCCc3ncncc3C2)c1